# Geometry and vibrations, computed (gas phase, Å, at the energy minimum)

## C/N=C/CC#N, C4H6N2

Harmonic vibrations (cm^-1): 67, 135, 207, 279, 314, 357, 479, 576, 837, 938, 987, 1048, 1091, 1142, 1170, 1238, 1311, 1391, 1445, 1464, 1490, 1509, 1733, 2301, 3007, 3032, 3060, 3104, 3127, 3131
Zero-point energy: 60.0 kcal/mol
Entropy at 298.15 K (vibrations below 60 cm^-1 counted as 60): 339.1 J/(mol K)
Rotational constants (GHz): 14.025, 1.557, 1.466

12
C/N=C/CC#N C4H6N2
C -0.037 0.645 -2.079
N -0.571 -0.009 -0.899
C 0.211 -0.154 0.083
C -0.268 -0.842 1.333
C 0.022 -0.048 2.527
N 0.268 0.595 3.456
H -0.147 -0.023 -2.930
H 1.015 0.929 -1.975
H -0.631 1.534 -2.282
H 1.248 0.195 0.073
H 0.230 -1.807 1.441
H -1.339 -1.015 1.253

## C/N=C\CC#N, C4H6N2

Harmonic vibrations (cm^-1): 34, 64, 153, 278, 351, 420, 510, 597, 784, 969, 971, 992, 1045, 1136, 1168, 1232, 1302, 1417, 1440, 1460, 1498, 1512, 1717, 2304, 3028, 3060, 3104, 3107, 3123, 3132
Zero-point energy: 59.9 kcal/mol
Entropy at 298.15 K (vibrations below 60 cm^-1 counted as 60): 345.7 J/(mol K)
Rotational constants (GHz): 15.943, 1.636, 1.512

12
C/N=C\CC#N C4H6N2
C 1.256 -1.124 -0.892
N 0.894 0.254 -1.162
C 0.022 0.831 -0.449
C -0.739 0.222 0.722
C -1.638 1.196 1.335
N -2.341 1.987 1.799
H 1.167 -1.687 -1.819
H 0.666 -1.622 -0.120
H 2.305 -1.149 -0.602
H -0.216 1.865 -0.685
H -0.046 -0.138 1.483
H -1.328 -0.634 0.392

## NCCNCC=O, C4H10N2O

Harmonic vibrations (cm^-1): 47, 90, 156, 166, 258, 265, 315, 373, 515, 704, 734, 788, 862, 881, 918, 932, 1020, 1059, 1124, 1156, 1197, 1203, 1243, 1318, 1344, 1361, 1399, 1406, 1439, 1457, 1503, 1508, 1527, 1647, 1783, 2919, 2965, 3008, 3016, 3069, 3074, 3079, 3501, 3509, 3598
Zero-point energy: 93.5 kcal/mol
Entropy at 298.15 K (vibrations below 60 cm^-1 counted as 60): 373.0 J/(mol K)
Rotational constants (GHz): 6.812, 1.240, 1.125

17
NCCNCC=O C4H10N2O
N -2.499 0.566 -0.525
C -1.721 0.529 0.707
C -0.487 -0.323 0.499
N 0.380 0.304 -0.501
C 1.504 -0.522 -0.868
C 2.591 -0.648 0.176
O 2.630 0.016 1.183
H -3.266 1.220 -0.449
H -1.900 0.885 -1.276
H -1.405 1.520 1.061
H -2.328 0.085 1.496
H -0.796 -1.292 0.105
H 0.023 -0.483 1.455
H 0.734 1.172 -0.114
H 1.157 -1.524 -1.131
H 1.991 -0.129 -1.768
H 3.391 -1.377 -0.051